# Vibrations, calculated (gas phase, harmonic)

## O[C@H]([C@H]1CCc2nnc(F)nc21)[C@@]12NCCCC[C@H]1CCO2, C15H21FN4O2

Harmonic vibrations (cm^-1): 27, 45, 63, 75, 103, 132, 144, 157, 193, 209, 216, 232, 255, 302, 316, 340, 347, 368, 376, 400, 421, 444, 464, 500, 510, 522, 531, 564, 579, 603, 631, 652, 671, 715, 740, 760, 776, 794, 798, 829, 833, 863, 880, 910, 932, 936, 958, 969, 977, 990, 1010, 1043, 1058, 1064, 1075, 1082, 1099, 1109, 1117, 1119, 1135, 1154, 1167, 1182, 1188, 1214, 1220, 1236, 1245, 1252, 1263, 1277, 1281, 1287, 1310, 1314, 1325, 1337, 1342, 1351, 1361, 1372, 1382, 1390, 1391, 1399, 1406, 1415, 1420, 1435, 1454, 1473, 1486, 1493, 1494, 1497, 1500, 1504, 1516, 1537, 1602, 1622, 3004, 3021, 3025, 3030, 3036, 3038, 3052, 3068, 3069, 3071, 3074, 3075, 3077, 3085, 3088, 3100, 3127, 3136, 3153, 3512, 3714
Zero-point energy: 955 kJ/mol
Entropy at 298.15 K (vibrations below 60 cm^-1 counted as 60): 568.9 J/(mol K)
Rotational constants (GHz): 0.560, 0.231, 0.197

## O[C@H]([C@H]1CCc2nnc(F)nc21)[C@@]12NCCCC[C@@H]1CCO2, C15H21FN4O2

Harmonic vibrations (cm^-1): 25, 46, 55, 81, 109, 111, 149, 163, 185, 192, 223, 241, 264, 276, 303, 324, 331, 347, 375, 390, 435, 464, 481, 491, 512, 519, 545, 570, 591, 604, 617, 663, 704, 707, 745, 755, 778, 794, 812, 837, 859, 868, 879, 887, 922, 929, 946, 962, 985, 991, 999, 1020, 1025, 1052, 1069, 1079, 1082, 1106, 1121, 1131, 1149, 1162, 1164, 1172, 1178, 1205, 1219, 1230, 1253, 1255, 1263, 1277, 1287, 1304, 1304, 1316, 1322, 1334, 1340, 1364, 1374, 1377, 1386, 1390, 1396, 1409, 1410, 1412, 1421, 1435, 1443, 1476, 1486, 1487, 1493, 1500, 1507, 1510, 1519, 1530, 1597, 1618, 3001, 3006, 3011, 3012, 3025, 3026, 3029, 3036, 3047, 3065, 3067, 3070, 3082, 3086, 3087, 3111, 3122, 3125, 3152, 3552, 3796
Zero-point energy: 954 kJ/mol
Entropy at 298.15 K (vibrations below 60 cm^-1 counted as 60): 572.9 J/(mol K)
Rotational constants (GHz): 0.566, 0.171, 0.153